## Deprotonation enthalpies of COC(=O)C1C=COC1 (computed, gas phase, 298.15 K, from a machine-learned potential, ±0.5 kcal/mol)

| ion formed | atom | deprotonation enthalpy (kcal/mol) |
| --- | --- | --- |
| COC(=O)[C-]1C=COC1 | C | 360.4 |